Tautomeric equilibria (calculated, isolated molecules, 298.15 K, machine-learned potential, ±1.7 kJ/mol)

tautomer A	tautomer B	ΔH (A to B) (kJ/mol)	ΔG (A to B) (kJ/mol)	B at equilibrium (%)
OCCc1nc(Cl)no1	OCC=C1NC(Cl)=NO1	102	101	<1
OCCc1nc(Cl)no1	OCC=C1N=C(Cl)NO1	132	130	<1